## Bonds broken and formed, computed (isolated molecules, 298.15 K, bond dissociation enthalpies in kJ/mol, ±2 kJ/mol)

CS(=O)(=O)CC=NO + N -> NC=NO + CS(C)(=O)=O: ΔH -5.7 kJ/mol
  broken: C-C in CS(=O)(=O)CC=NO 416.1, N-H in N 448.6
  formed: C-N in NC=NO 432.7, C-H in CS(C)(=O)=O 437.7

CC(C)(C)CCC=O + BrBr -> O=CCBr + CC(C)(C)CBr: ΔH -21.1 kJ/mol
  broken: C-C in CC(C)(C)CCC=O 345.4, Br-Br in BrBr 192.5
  formed: C-Br in O=CCBr 256.4, C-Br in CC(C)(C)CBr 302.6

CS(=O)CCCC#N + BrBr -> CS(=O)C(Br)CCC#N + Br: ΔH -42.3 kJ/mol
  broken: C-H in CS(=O)CCCC#N 414.7, Br-Br in BrBr 192.5
  formed: C-Br in CS(=O)C(Br)CCC#N 284.8, H-Br in Br 364.7